Bond dissociation enthalpy by substituent, computed (isolated molecules, 298.15 K, from a machine-learned potential, ±1.9 kJ/mol)

substituent: molecule, product, bond dissociation enthalpy (kJ/mol)
- dihydroxyboryl: O=CCO[SiH2]B(O)O, [O]CC=O + OB(O)[SiH2], 458
- 4-methylphenyl: Cc1ccc([SiH2]OCC=O)cc1, Cc1ccc([SiH2])cc1 + [O]CC=O, 482
- isopropyl: CC(C)[SiH2]OCC=O, CC(C)[SiH2] + [O]CC=O, 487
- 2-hydroxyethyl: O=CCO[SiH2]CCO, [O]CC=O + OCC[SiH2], 494
- acetamido: CC(=O)N[SiH2]OCC=O, CC(=O)N[SiH2] + [O]CC=O, 508